Vibrations (computed, gas phase, harmonic)

O[C@H](F)/C=C\CF, C4H6F2O

Frequencies (harmonic, cm-1): 59, 130, 192, 235, 300, 442, 520, 570, 585, 740, 796, 867, 964, 988, 1024, 1038, 1101, 1161, 1246, 1278, 1342, 1392, 1411, 1437, 1483, 1517, 1704, 3094, 3118, 3151, 3176, 3195, 3772
Zero-point energy: 263.3 kJ/mol
Entropy at 298.15 K (vibrations below 60 cm^-1 counted as 60): 351.3 J/(mol K)
Rotational constants (GHz): 3.662, 2.208, 1.944

O[C@H](F)/C=C/c1ccc(Cl)cc1, C9H8ClFO

Frequencies (harmonic, cm-1): 18, 53, 85, 106, 167, 202, 270, 334, 354, 388, 413, 445, 485, 519, 550, 635, 644, 715, 735, 827, 837, 861, 874, 936, 964, 982, 1007, 1034, 1097, 1121, 1126, 1146, 1200, 1228, 1289, 1296, 1322, 1325, 1351, 1392, 1436, 1451, 1532, 1615, 1644, 1712, 3101, 3175, 3180, 3184, 3194, 3214, 3215, 3812
Zero-point energy: 393.6 kJ/mol
Entropy at 298.15 K (vibrations below 60 cm^-1 counted as 60): 441.2 J/(mol K)
Rotational constants (GHz): 3.276, 0.266, 0.249